**Conformers (calculated, gas phase, atoms numbered as in the SMILES, hydrogens last, ±0.4 kJ/mol)**

C#C/C=C/[C@@H]1C[C@H]1C=C

conformer  shape                               energy above the lowest (kJ/mol)
1          C3-C4-C5-C6 -15°; C6-C7-C8-C9 -13°  0.00
2          C3-C4-C5-C6 89°; C6-C7-C8-C9 -17°   1.60
3          C3-C4-C5-C6 76°; C6-C7-C8-C9 -18°   1.86
4          C3-C4-C5-C6 93°; C6-C7-C8-C9 92°    2.33

19
C#C/C=C/[C@@H]1C[C@H]1C=C conformer 1, 0.00 kJ/mol
C 2.2519 -1.7889 3.7979
C 1.6041 -1.1586 2.9965
C 0.8220 -0.4048 2.0741
C 1.1646 -0.2421 0.7882
C 0.3718 0.4957 -0.2129
C -1.0596 0.8781 0.0171
C -0.7517 -0.2136 -0.9625
C -0.8869 -0.0233 -2.4227
C -1.5015 0.9983 -3.0190
H 2.8285 -2.3427 4.4958
H -0.0796 0.0527 2.4611
H 2.0867 -0.6922 0.4383
H 0.9405 1.1735 -0.8368
H -1.5246 0.5871 0.9464
H -1.3810 1.8338 -0.3669
H -0.9371 -1.2197 -0.6087
H -0.4229 -0.7859 -3.0385
H -1.9955 1.7751 -2.4521
H -1.5298 1.0775 -4.0956

19
C#C/C=C/[C@@H]1C[C@H]1C=C conformer 2, 1.60 kJ/mol
C 0.7316 -3.2253 -3.3660
C 0.5986 -2.3246 -2.5723
C 0.4333 -1.2444 -1.6575
C 0.4664 -1.4029 -0.3270
C 0.2639 -0.3266 0.6635
C -1.1323 -0.0076 1.1512
C -0.3889 0.9851 0.3089
C 0.1562 2.2381 0.8797
C -0.2033 2.7788 2.0433
H 0.8490 -4.0230 -4.0559
H 0.2777 -0.2629 -2.0870
H 0.6442 -2.3960 0.0704
H 1.0247 -0.2639 1.4316
H -1.2596 0.1976 2.2029
H -1.9454 -0.5393 0.6803
H -0.7264 1.0662 -0.7161
H 0.9192 2.7297 0.2860
H -0.9701 2.3349 2.6631
H 0.2610 3.6860 2.4010

19
C#C/C=C/[C@@H]1C[C@H]1C=C conformer 3, 1.86 kJ/mol
C -1.8778 -3.7697 2.1389
C -1.4111 -2.7584 1.6715
C -0.8609 -1.5509 1.1523
C -0.7373 -1.3105 -0.1609
C -0.1417 -0.1018 -0.7622
C 1.3643 0.0722 -0.7870
C 0.5220 0.9769 0.0567
C 0.2877 2.3926 -0.3096
C 1.0177 3.0990 -1.1722
H -2.2942 -4.6589 2.5413
H -0.5427 -0.8145 1.8788
H -1.0827 -2.0679 -0.8551
H -0.6402 0.2532 -1.6547
H 1.8072 0.4643 -1.6895
H 1.9434 -0.6804 -0.2736
H 0.5591 0.7902 1.1219
H -0.5635 2.8644 0.1690
H 1.8847 2.6770 -1.6611
H 0.7660 4.1232 -1.4044

19
C#C/C=C/[C@@H]1C[C@H]1C=C conformer 4, 2.33 kJ/mol
C 1.1465 4.4115 -0.5650
C 0.8156 3.2518 -0.4987
C 0.4222 1.8826 -0.4547
C 0.3832 1.1683 0.6787
C 0.0104 -0.2592 0.7667
C 1.0894 -1.3177 0.7034
C 0.0867 -1.1698 -0.4175
C -0.9211 -2.2313 -0.6455
C -2.1425 -2.2686 -0.1136
H 1.4354 5.4316 -0.6124
H 0.1422 1.4258 -1.3956
H 0.6490 1.6579 1.6089
H -0.7737 -0.4735 1.4811
H 0.9842 -2.1723 1.3550
H 2.0998 -0.9859 0.5163
H 0.5002 -0.7412 -1.3213
H -0.6096 -3.0386 -1.2996
H -2.5059 -1.4806 0.5317
H -2.8120 -3.0910 -0.3180

CS(=O)(=O)[C@@H](O)c1cc(NN)cc(C(=O)O)c1

conformer  shape                                                                                                                          energy above the lowest (kJ/mol)
1          C1-S2-C5-O6 -73°; S2-C5-O6-H22 -46°; S2-C5-C7-C8 69°; C8-C9-N10-N11 159°; C9-N10-N11-H25 -36°; hydrogen bond O6-H···O4 2.25 Å  0.00
2          C1-S2-C5-O6 -73°; S2-C5-O6-H22 -46°; S2-C5-C7-C8 70°; C8-C9-N10-N11 22°; C9-N10-N11-H25 37°; hydrogen bond O6-H···O3 2.25 Å    0.37
3          C1-S2-C5-O6 63°; S2-C5-O6-H22 54°; S2-C5-C7-C8 71°; C8-C9-N10-N11 -25°; C9-N10-N11-H25 84°                                     7.98
4          C1-S2-C5-O6 64°; S2-C5-O6-H22 51°; S2-C5-C7-C8 74°; C8-C9-N10-N11 160°; C9-N10-N11-H25 83°                                     10.69
5          C1-S2-C5-O6 64°; S2-C5-O6-H22 57°; S2-C5-C7-C8 -68°; C8-C9-N10-N11 160°; C9-N10-N11-H25 83°                                    11.43

COC(=O)[C@@H]1C[C@@H](C)CC[C@@H](C(=O)Nc2ccccc2C(C)=O)N1

conformer  shape                                                                                                                                                                    energy above the lowest (kJ/mol)
1          C1-O2-C3-O4 1°; O2-C3-C5-C6 160°; C10-C11-C12-O13 -72°; C11-C12-N14-C15 -174°; C12-N14-C15-C16 -13°; hydrogen bond N14-H···O23 1.86 Å; hydrogen bond N14-H···N24 2.12 Å  0.00
2          C1-O2-C3-O4 -5°; O2-C3-C5-C6 89°; C10-C11-C12-O13 -33°; C11-C12-N14-C15 -177°; C12-N14-C15-C16 -11°; hydrogen bond N14-H···O23 1.85 Å; hydrogen bond N14-H···N24 2.07 Å  4.33
3          C1-O2-C3-O4 4°; O2-C3-C5-C6 -130°; C10-C11-C12-O13 -21°; C11-C12-N14-C15 174°; C12-N14-C15-C16 6°; hydrogen bond N14-H···O23 1.85 Å                                      15.47
4          C1-O2-C3-O4 0°; O2-C3-C5-C6 -55°; C10-C11-C12-O13 105°; C11-C12-N14-C15 177°; C12-N14-C15-C16 -1°; hydrogen bond N14-H···O23 1.78 Å                                      16.42
5          C1-O2-C3-O4 0°; O2-C3-C5-C6 -49°; C10-C11-C12-O13 43°; C11-C12-N14-C15 -174°; C12-N14-C15-C16 0°; hydrogen bond N14-H···O23 1.78 Å                                       18.71